# Enthalpies of isomers of C5H7NO (calculated, gas phase, 298.15 K, ±1.4 kJ/mol)

isomer: relative enthalpy (kJ/mol)
C[C@@H]1O[C@H]1CC#N: 37.5
C#CCCCN=O: 301.0
NC(=O)C1=CCC1: 0.0
C#CC[C@@H](C)N=O: 291.7
NC(=O)[C@@H]1C=CC1: 7.9